**Calculated reaction thermochemistry (gas phase, 298.15 K, ±0.4 to 0.9 kcal/mol)**

reaction	reaction enthalpy (kcal/mol)	Gibbs energy of reaction (kcal/mol)
CC(=O)NCC(=O)C=CCC=O + hydrogen cyanide, C#N → CC(=O)NCC(=O)C=CCC(O)C#N	-15.6	-2.4
CC(=O)NCC(=O)C=CCC=O + hydrogen peroxide, OO → CC(=O)NCC(=O)C=CCC(=O)O + water, O	-88.6	-87.1
CC(=O)NCC(=O)C=CCC=O + bromine, BrBr → CC(=O)NCC(=O)C(Br)C(Br)CC=O	-24.2	-10.3
CC(=O)NCC(=O)C=CCC=O + hydrogen, [H][H] → CC(=O)NCC(=O)C=CCCO	-19.4	-8.9
CC(=O)NCC(=O)C=CCC=O + hydrogen cyanide, C#N → CC(=O)NCC(O)(C#N)C=CCC=O	-10.0	2.2
CC(=O)NCC(=O)C=CCC=O + methylamine, CN → CN=C(C=CCC=O)CNC(C)=O + water, O	-0.7	1.3
CC(=O)NCC(=O)C=CCC=O + water, O → CC(=O)NCC(=O)C(O)CCC=O	-9.5	4.4
CC(=O)NCC(=O)C=CCC=O + chlorine, ClCl → CC(=O)NCC(=O)C=CC(Cl)C=O + hydrogen chloride, Cl	-26.3	-25.7
CS(=O)(=O)c1ccncc1C(N)=O + nitric acid, O[N+](=O)[O-] → CS(=O)(=O)c1cc([N+](=O)[O-])ncc1C(N)=O + water, O	-25.8	-24.5
CS(=O)(=O)c1ccncc1C(N)=O + nitric acid, O[N+](=O)[O-] → CS(=O)(=O)c1c(C(N)=O)cncc1[N+](=O)[O-] + water, O	-19.3	-17.6
CS(=O)(=O)c1ccncc1C(N)=O + chlorine, ClCl → NC(=O)c1cnccc1S(=O)(=O)CCl + hydrogen chloride, Cl	-23.1	-22.4
CS(=O)(=O)c1ccncc1C(N)=O + water, O → CS(=O)(=O)c1ccncc1C(=O)O + ammonia, N	3.7	3.8
CS(=O)(=O)c1ccncc1C(N)=O + methane, C → Cc1cnccc1S(C)(=O)=O + formamide, NC=O	6.8	3.9
CS(=O)(=O)c1ccncc1C(N)=O + chlorine, ClCl → CS(=O)(=O)c1cc(Cl)ncc1C(N)=O + hydrogen chloride, Cl	-29.6	-29.1
CS(=O)(=O)c1ccncc1C(N)=O + chlorine, ClCl → CS(=O)(=O)c1ccnc(Cl)c1C(N)=O + hydrogen chloride, Cl	-28.3	-27.7
CC(CF)CBr → C=C(C)CF + hydrogen bromide, Br	16.4	5.5
CC(CF)CBr + methane, C → bromomethane, CBr + CC(C)CF	4.5	3.1
CC(CF)CBr + chlorine, ClCl → CC(CBr)C(F)Cl + hydrogen chloride, Cl	-31.0	-30.2
CC(CF)CBr + ammonia, N → CC(CN)CF + hydrogen bromide, Br	5.9	6.3
CC(CF)CBr + chlorine, ClCl → CC(Cl)(CF)CBr + hydrogen chloride, Cl	-30.5	-29.6
CC(CF)CBr + hydrogen chloride, Cl → CC(CF)CCl + hydrogen bromide, Br	2.2	2.1
C=CN1CCC(C(=O)OC)C1 + hydrogen bromide, Br → COC(=O)C1CCN(CCBr)C1	-11.4	-0.9
C=CN1CCC(C(=O)OC)C1 + water, O → COC(=O)C1CCN(CCO)C1	-4.9	6.6
C=CN1CCC(C(=O)OC)C1 + hydrogen chloride, Cl → COC(=O)C1CCN(C(C)Cl)C1	-17.3	-6.4
C=CN1CCC(C(=O)OC)C1 + methane, C → C=CN1CCC(C)C1 + methyl formate, COC=O	8.6	6.3
C=CN1CCC(C(=O)OC)C1 + bromine, BrBr → COC(=O)C1CCN(C(Br)CBr)C1	-30.5	-19.1
C=CN1CCC(C(=O)OC)C1 + hydrogen, [H][H] → CCN1CCC(C(=O)OC)C1	-25.3	-16.7
C=CN1CCC(C(=O)OC)C1 + 1,3-butadiene, C=CC=C → COC(=O)C1CCN(C2CC=CCC2)C1	-34.4	-19.4
C=CN1CCC(C(=O)OC)C1 + water, O → C=CN1CCC(C(=O)O)C1 + methanol, CO	5.1	3.7